# Calculated enthalpies of isomers (gas phase, 298.15 K)

## C19H18N2S (±1.3 kJ/mol)

isomer	ΔH relative to the lowest isomer listed (kJ/mol)
C[C@@H](c1cccc2ccnnc12)[C@H]1Cc2ccccc2CS1	0.0
C[C@@H](c1cccc2ccnnc12)[C@@H]1Cc2ccccc2CS1	5.9

## C9H12F3N5O2 (±1.2 kJ/mol)

isomer	ΔH relative to the lowest isomer listed (kJ/mol)
C[C@@]1(OC(=O)Nc2cn[nH]n2)CCN[C@@H]1C(F)(F)F	0.0
C[C@@]1(OC(=O)Nc2cn[nH]n2)CCN[C@H]1C(F)(F)F	0.9

## C10H13N5O2 (±3 kJ/mol)

isomer	ΔH relative to the lowest isomer listed (kJ/mol)
CCn1ncnc1Oc1cn(C(N)=O)cc1C	0.0
N#C[C@@H]1CCO[C@@H](C(=O)Nc2ncn[nH]2)CC1	4.3

## C2H6BrOPS (±1.2 kJ/mol)

isomer	ΔH relative to the lowest isomer listed (kJ/mol)
C[S@@](=O)C[P@@H]Br	0.0
C[S@@](=O)[P@H]CBr	49.2